# Geometry, calculated (isolated molecules, Å, at the energy minimum)

## O=[N+]([O-])[C@H]1OCCCC[C@H]2CCO[C@H]21, C9H15NO4

Rotational constants (GHz): 0.886, 0.714, 0.459

29
C9H15NO4
N -0.3946 -2.9510 -0.4251
C 0.7847 -0.9418 0.3781
H 0.1064 0.1232 3.1486
C 1.0584 0.5689 0.4402
C -1.8220 -0.0929 -1.7013
H 2.7807 0.1911 1.7011
H -1.9180 -0.7718 -2.5542
O -1.4511 -0.8337 -0.5397
H 1.8188 1.5706 2.2451
C -0.8445 1.0257 -2.0088
C 0.9111 -0.3886 2.6200
H -2.8072 0.3069 -1.4703
H 0.1997 -1.3859 -1.6388
H 1.7259 -1.4613 0.1675
H 1.7379 0.8769 -0.3578
O 0.3194 -1.2842 1.6713
O -1.5005 -3.3967 -0.2209
H -0.9966 0.9401 0.9675
H 0.1210 0.6034 -2.2988
C 1.7668 0.5783 1.8022
C -0.2287 -1.4386 -0.6361
H 0.0764 2.7714 -1.2115
H -1.2118 1.5515 -2.8931
H 0.0533 2.3322 1.1031
O 0.6408 -3.5959 -0.5125
H -1.5866 2.5667 -0.7140
C -0.1840 1.4706 0.4750
C -0.6499 2.0277 -0.8748
H 1.4944 -0.9632 3.3381

## O=[N+]([O-])[C@H]1OCCCC[C@@H]2CCO[C@H]21, C9H15NO4

Rotational constants (GHz): 0.860, 0.701, 0.462

29
C9H15NO4
H -0.4146 -1.9514 0.1120
H 0.2960 0.8612 0.9936
C 1.8325 -0.3156 0.0687
C 0.6628 -0.7678 2.3189
H 2.6346 0.2184 0.5845
N -2.7844 -0.6391 -0.8122
C -1.3146 -0.2300 -0.7903
C 0.5767 -0.1905 0.9100
C -0.3813 1.6989 -1.7691
H -1.1230 0.0838 3.2333
O -1.2203 1.1395 -0.7603
H -0.9318 -0.6491 -1.7205
H 2.7276 0.2589 -1.7791
C 1.7225 0.2383 -1.3573
O -3.6377 0.2022 -0.6504
H 1.0984 -1.7683 2.2876
H 1.3109 2.2118 -0.5514
H 1.2570 -0.1550 2.9942
O -1.5540 -0.9287 1.5002
H -0.7015 2.7348 -1.8566
C -0.8079 -0.8261 2.7218
H 1.1606 -0.4546 -1.9882
O -2.9657 -1.8325 -1.0067
H -0.5845 1.1988 -2.7220
H 1.5962 2.1879 -2.2756
H -1.0454 -1.6834 3.3496
C 1.1100 1.6440 -1.4625
H 2.1388 -1.3643 0.0236
C -0.6581 -0.9223 0.4042

## CSCC(=O)O/N=C\N, C4H8N2O2S

Rotational constants (GHz): 2.445, 0.801, 0.692

17
C4H8N2O2S
H -3.0159 -0.3196 2.1035
O 0.5732 -0.5107 -0.9989
C -2.5890 0.4812 1.5037
H -2.7698 0.2882 0.4493
H 1.3659 0.4635 -2.8136
H -0.8966 -1.7440 1.7025
S -0.8264 0.6560 1.8358
N 1.6839 0.0122 -0.2640
H 2.7766 1.4350 -2.9356
H 0.7595 -1.0741 1.5915
C -0.2695 -0.9697 1.2684
C -0.4043 -1.0540 -0.2249
H 3.3259 1.0724 -0.6773
O -1.3542 -1.5312 -0.7842
H -3.0509 1.4249 1.7836
N 2.2553 0.7402 -2.4387
C 2.4363 0.6297 -1.1011

## O=C(O)C[C@H]1CC[C@@H]1C1CC1, C9H14O2

Rotational constants (GHz): 1.295, 0.984, 0.644

25
C9H14O2
O 2.8088 0.7819 -0.3864
H -0.8704 -3.4866 -0.8336
H 0.4224 -1.9741 0.6643
H -1.2945 -0.7776 2.2744
H -1.2818 0.2404 -0.6083
H 1.3217 2.6964 0.5592
C -0.1542 -1.5011 -0.1218
C -0.9193 -2.4260 -1.0270
H 0.2042 -0.9338 -2.2371
H 1.2066 -2.3429 -1.6697
O 1.6451 1.3448 -2.2137
H -1.8701 -2.0746 -1.4011
C 0.3219 -1.7406 -1.5286
C 0.7872 1.9587 -0.0429
H -0.8213 1.6398 2.7763
H 0.0212 2.4695 -0.6229
H 3.3601 0.4000 -1.0807
C 0.1606 0.9139 0.8655
C -1.6298 -0.0707 1.5148
C 1.7581 1.3530 -1.0152
H -1.6245 2.1003 1.2609
C -0.7467 -0.1802 0.2499
H -2.7073 -0.1575 1.3958
C -1.0291 1.3313 1.7543
H 0.9311 0.4358 1.4733